Computed bonds broken and formed (gas phase, 298.15 K, bond dissociation enthalpies in kcal/mol, machine-learned potential, ±0.5 kcal/mol)

CC(C)(C)c1ncc(C=O)cn1 + water (O) → CC(C)(C)c1ncc(C(=O)O)cn1 + hydrogen ([H][H])
Broken: C-H in CC(C)(C)c1ncc(C=O)cn1 90.6, O-H in water (O) 118.6
Formed: C-O in CC(C)(C)c1ncc(C(=O)O)cn1 109.7, H-H in hydrogen ([H][H]) 104.1
ΔH = 209.2 - 213.8 = -4.6 kcal/mol

CC(C)(C)c1ncc(F)cn1 + ammonia (N) → CC(C)(C)c1ncc(N)cn1 + hydrogen fluoride (F)
Broken: C-F in CC(C)(C)c1ncc(F)cn1 124.7, N-H in ammonia (N) 107.2
Formed: C-N in CC(C)(C)c1ncc(N)cn1 104.5, F-H in hydrogen fluoride (F) 136.3
ΔH = 231.9 - 240.8 = -8.9 kcal/mol

CC(C)(C)c1ncc(O)cn1 + hydrogen ([H][H]) → CC(C)c1ncc(O)cn1 + methane (C)
Broken: C-C in CC(C)(C)c1ncc(O)cn1 75.3, H-H in hydrogen ([H][H]) 104.1
Formed: C-H in CC(C)c1ncc(O)cn1 85.7, C-H in methane (C) 104.7
ΔH = 179.4 - 190.4 = -11.0 kcal/mol